## Bond strengths (calculated, isolated molecules, 298.15 K, some bonds left out, from a machine-learned potential, ±2 kJ/mol)

### CC(=O)OCCc1ccc([N+](=O)[O-])cc1

| bond | radicals formed | bond dissociation enthalpy (kJ/mol) |
| --- | --- | --- |
| C-C | [CH3] + O=[C]OCCc1ccc([N+](=O)[O-])cc1 | 397 |
| C-O | C[C]=O + [O]CCc1ccc([N+](=O)[O-])cc1 | 419 |
| C-O | CC([O])=O + [CH2]Cc1ccc([N+](=O)[O-])cc1 | 375 |
| C-C | [CH2]OC(C)=O + [CH2]c1ccc([N+](=O)[O-])cc1 | 323 |
| C-C | [CH2]COC(C)=O + O=[N+]([O-])c1cc[c]cc1 | 439 |
| C-H | [CH2]C(=O)OCCc1ccc([N+](=O)[O-])cc1 + [H] | 413 |
| C-H | CC(=O)O[CH]Cc1ccc([N+](=O)[O-])cc1 + [H] | 412 |
| C-H | CC(=O)OC[CH]c1ccc([N+](=O)[O-])cc1 + [H] | 373 |
| C-H | CC(=O)OCCc1[c]cc([N+](=O)[O-])cc1 + [H] | 474 |
| C-H | CC(=O)OCCc1c[c]c([N+](=O)[O-])cc1 + [H] | 483 |
| C-N | CC(=O)OCCc1cc[c]cc1 + O=[N+][O-] | 310 |

### CC(=O)OCC(C)O[N+](=O)[O-]

| bond | radicals formed | bond dissociation enthalpy (kJ/mol) |
| --- | --- | --- |
| C-C | [CH3] + CC(CO[C]=O)O[N+](=O)[O-] | 402 |
| C-O | C[C]=O + CC(C[O])O[N+](=O)[O-] | 422 |
| C-O | CC([O])=O + [CH2]C(C)O[N+](=O)[O-] | 374 |
| C-O | C[CH]COC(C)=O + [O][N+](=O)[O-] | 352 |
| C-H | [CH2]C(=O)OCC(C)O[N+](=O)[O-] + [H] | 414 |
| C-H | CC(=O)O[CH]C(C)O[N+](=O)[O-] + [H] | 416 |
| C-H | [CH2]C(COC(C)=O)O[N+](=O)[O-] + [H] | 432 |
| N-O | CC(=O)OCC(C)[O] + O=[N+][O-] | 180 |